## Deprotonation enthalpies of Nc1ccc(N)c(CO)c1, computed (gas phase, 298.15 K, machine-learned potential, ±0.02 eV)

ion formed: atom | deprotonation enthalpy (eV)
- Nc1ccc(N)c(C[O-])c1: O | 15.803
- [NH-]c1ccc(N)c(CO)c1: N | 15.912